Deprotonation enthalpies of COC(=O)OC(c1ccccn1)c1cc2c(nn1)CN2 (computed, gas phase, 298.15 K, ±0.03 eV):

ion formed: atom, deprotonation enthalpy (eV)
- COC(=O)OC(c1ccccn1)c1cc2c(nn1)C[N-]2: N, 14.854